**Electron affinities of radicals (computed, gas phase, 298.15 K, from a machine-learned potential, ±0.5 kcal/mol)**

radical: anion, electron affinity (kcal/mol)
[O]Cc1cccnc1C=O: O=Cc1ncccc1C[O-], 55.9
CN(C)CC=NCC[O]: CN(C)CC=NCC[O-], 45.0
[CH2]C(=O)OC(C=C)CC#N: C=CC(CC#N)OC([CH2-])=O, 51.6
CCC[N]C(=O)OCC(=O)OC: CCC[N-]C(=O)OCC(=O)OC, 65.3
CCCNC(=O)O[CH]C(=O)OC: CCCNC(=O)O[CH-]C(=O)OC, 38.0
[CH2]C(=O)c1cc(F)n[nH]1: [CH2-]C(=O)c1cc(F)n[nH]1, 59.8
Cc1nnc([O])c(OCN)c1Cl: Cc1nnc([O-])c(OCN)c1Cl, 74.6
Cc1ccc(C2=C[N]C(=O)N=C2N)cc1: Cc1ccc(-c2c[n-]c(=O)nc2N)cc1, 70.8
Cc1ccc(-c2c[nH]c(=O)nc2[NH])cc1: Cc1ccc(-c2c[nH]c(=O)nc2[NH-])cc1, 75.1
[CH2]C(=O)CCC(=O)OO: [CH2-]C(=O)CCC(=O)OO, 51.7
CC(=O)[CH]CC(=O)OO: CC(=O)[CH-]CC(=O)OO, 52.0
CC(=O)C[CH]C(=O)OO: CC(=O)C[CH-]C(=O)OO, 52.3
CC(=O)CCC(=O)O[O]: CC(=O)CCC(=O)O[O-], 59.4
CC(=O)C#CC[CH]C(=O)Sc1n[nH]nc1C#N: CC(=O)C#CC[CH-]C(=O)Sc1n[nH]nc1C#N, 68.5
CC(=O)C#CCCC(=O)SC1=N[N]N=C1C#N: CC(=O)C#CCCC(=O)Sc1n[n-]nc1C#N, 107.8